Vibrations (computed, gas phase, harmonic)

N#Cc1ccc([C@@H](C(N)=O)[C@@H]2CC[C@@H](CO)NC2)cc1, C15H19N3O2

Harmonic vibrations (cm^-1): 31, 38, 40, 51, 64, 97, 115, 129, 137, 165, 189, 230, 243, 261, 265, 268, 313, 340, 389, 408, 419, 450, 460, 476, 485, 511, 536, 548, 562, 579, 618, 645, 672, 701, 745, 786, 794, 825, 844, 862, 881, 887, 917, 924, 947, 976, 989, 1000, 1015, 1041, 1065, 1086, 1094, 1103, 1124, 1136, 1139, 1158, 1169, 1178, 1199, 1211, 1217, 1223, 1248, 1266, 1275, 1306, 1319, 1334, 1337, 1344, 1357, 1362, 1378, 1392, 1394, 1406, 1413, 1447, 1454, 1481, 1490, 1492, 1502, 1524, 1544, 1610, 1629, 1658, 1762, 2281, 2971, 3003, 3011, 3014, 3023, 3026, 3040, 3073, 3084, 3092, 3094, 3178, 3197, 3209, 3211, 3465, 3600, 3741, 3762
Zero-point energy: 8.913 eV
Entropy at 298.15 K (vibrations below 60 cm^-1 counted as 60): 591.2 J/(mol K)
Rotational constants (GHz): 0.487, 0.182, 0.144

N#Cc1ccc([C@@H](C(N)=O)[C@H]2CC[C@@H](CO)NC2)cc1, C15H19N3O2

Harmonic vibrations (cm^-1): 29, 37, 40, 46, 58, 91, 111, 118, 130, 168, 196, 242, 243, 262, 264, 277, 296, 317, 337, 398, 408, 417, 441, 455, 474, 505, 546, 550, 564, 585, 636, 649, 676, 696, 744, 765, 789, 812, 838, 846, 862, 881, 897, 921, 974, 976, 981, 989, 1000, 1026, 1041, 1084, 1084, 1095, 1109, 1122, 1135, 1142, 1177, 1180, 1199, 1204, 1214, 1222, 1244, 1262, 1275, 1309, 1320, 1334, 1336, 1350, 1361, 1372, 1382, 1389, 1395, 1407, 1416, 1427, 1447, 1485, 1493, 1500, 1506, 1521, 1544, 1610, 1629, 1658, 1762, 2280, 3010, 3014, 3020, 3026, 3034, 3042, 3045, 3078, 3093, 3094, 3110, 3178, 3196, 3208, 3210, 3529, 3601, 3742, 3843
Zero-point energy: 8.906 eV
Entropy at 298.15 K (vibrations below 60 cm^-1 counted as 60): 595.5 J/(mol K)
Rotational constants (GHz): 0.512, 0.185, 0.151

N#Cc1ccc([C@@H](C(N)=O)[C@H]2CC[C@H](CO)NC2)cc1, C15H19N3O2

Harmonic vibrations (cm^-1): 31, 36, 40, 48, 61, 94, 109, 123, 136, 167, 188, 224, 243, 252, 266, 275, 287, 316, 344, 394, 408, 417, 446, 458, 480, 498, 530, 548, 560, 572, 608, 644, 670, 697, 745, 783, 789, 819, 843, 860, 865, 883, 914, 921, 968, 976, 997, 1000, 1022, 1041, 1042, 1088, 1093, 1114, 1123, 1132, 1136, 1148, 1172, 1191, 1199, 1213, 1220, 1238, 1242, 1263, 1269, 1300, 1318, 1332, 1337, 1348, 1354, 1363, 1379, 1389, 1395, 1409, 1426, 1433, 1446, 1483, 1493, 1501, 1505, 1512, 1544, 1610, 1629, 1657, 1765, 2280, 2908, 2930, 3003, 3023, 3027, 3028, 3062, 3077, 3082, 3088, 3090, 3177, 3196, 3209, 3211, 3521, 3599, 3738, 3856
Zero-point energy: 8.897 eV
Entropy at 298.15 K (vibrations below 60 cm^-1 counted as 60): 596.4 J/(mol K)
Rotational constants (GHz): 0.520, 0.172, 0.141

C/C(=C/S)N(C)C, C5H11NS

Harmonic vibrations (cm^-1): 64, 163, 191, 216, 246, 270, 287, 309, 379, 401, 416, 538, 602, 694, 809, 827, 934, 1001, 1033, 1057, 1073, 1121, 1163, 1188, 1249, 1280, 1366, 1416, 1442, 1470, 1484, 1493, 1495, 1508, 1510, 1525, 1673, 2661, 2966, 2974, 3028, 3076, 3081, 3089, 3127, 3129, 3130, 3200
Zero-point energy: 4.175 eV
Entropy at 298.15 K (vibrations below 60 cm^-1 counted as 60): 382.2 J/(mol K)
Rotational constants (GHz): 3.098, 1.505, 1.204